Conformers, computed (isolated molecules, atoms numbered as in the SMILES, hydrogens last, ±0.4 kJ/mol)

C/C=C\C(=O)CC(N)=O:

conformer: shape | energy above the lowest (kJ/mol)
- 1: C2-C3-C4-O5 14°; C3-C4-C6-C7 -155°; C4-C6-C7-N8 -34°; C6-C7-N8-H17 175°; hydrogen bond N8-H···O5 1.96 Å | 0.0
- 2: C2-C3-C4-O5 16°; C3-C4-C6-C7 156°; C4-C6-C7-N8 33°; C6-C7-N8-H17 -175°; hydrogen bond N8-H···O5 1.96 Å | 0.0
- 3: C2-C3-C4-O5 2°; C3-C4-C6-C7 160°; C4-C6-C7-N8 31°; C6-C7-N8-H17 -18°; hydrogen bond N8-H···O5 1.95 Å | 0.3
- 4: C2-C3-C4-O5 -9°; C3-C4-C6-C7 -179°; C4-C6-C7-N8 0°; C6-C7-N8-H17 -1°; hydrogen bond N8-H···O5 1.93 Å | 0.5
- 5: C2-C3-C4-O5 152°; C3-C4-C6-C7 113°; C4-C6-C7-N8 55°; C6-C7-N8-H17 -173°; hydrogen bond N8-H···O5 2.18 Å | 2.8

C/C=C/C(=O)CC1CC1:

- 1: C2-C3-C4-O5 -179°; C3-C4-C6-C7 177°; C4-C6-C7-C8 -90° | 0.0
- 2: C2-C3-C4-O5 -177°; C3-C4-C6-C7 78°; C4-C6-C7-C8 146° | 0.2
- 3: C2-C3-C4-O5 1°; C3-C4-C6-C7 173°; C4-C6-C7-C8 -89° | 0.5
- 4: C2-C3-C4-O5 -1°; C3-C4-C6-C7 71°; C4-C6-C7-C8 148° | 1.7

C/C=C\C(=O)CC=O:

- 1: C2-C3-C4-O5 15°; C3-C4-C6-C7 -82°; C4-C6-C7-O8 110° | 0.0
- 2: C2-C3-C4-O5 -18°; C3-C4-C6-C7 122°; C4-C6-C7-O8 -135° | 0.1
- 3: C2-C3-C4-O5 9°; C3-C4-C6-C7 179°; C4-C6-C7-O8 -130° | 0.5
- 4: C2-C3-C4-O5 -9°; C3-C4-C6-C7 -86°; C4-C6-C7-O8 118° | 0.9
- 5: C2-C3-C4-O5 18°; C3-C4-C6-C7 -70°; C4-C6-C7-O8 3° | 2.8

C/C=C/C(=O)CCN:

- 1: C2-C3-C4-O5 -178°; C3-C4-C6-C7 -179°; C4-C6-C7-N8 68°; C6-C7-N8-H18 170° | 0.0
- 2: C2-C3-C4-O5 -1°; C3-C4-C6-C7 178°; C4-C6-C7-N8 -67°; C6-C7-N8-H18 73° | 0.8
- 3: C2-C3-C4-O5 -179°; C3-C4-C6-C7 177°; C4-C6-C7-N8 -66°; C6-C7-N8-H18 -58° | 3.3
- 4: C2-C3-C4-O5 178°; C3-C4-C6-C7 180°; C4-C6-C7-N8 -177°; C6-C7-N8-H18 174° | 6.9

C/C=C\C(=O)CCc1ccccc1:

- 1: C2-C3-C4-O5 -20°; C3-C4-C6-C7 -166°; C4-C6-C7-C8 74°; C6-C7-C8-C9 81° | 0.0
- 2: C2-C3-C4-O5 15°; C3-C4-C6-C7 180°; C4-C6-C7-C8 -179°; C6-C7-C8-C9 87° | 0.3
- 3: C2-C3-C4-O5 21°; C3-C4-C6-C7 -103°; C4-C6-C7-C8 63°; C6-C7-C8-C9 83° | 2.1
- 4: C2-C3-C4-O5 -2°; C3-C4-C6-C7 105°; C4-C6-C7-C8 -62°; C6-C7-C8-C9 95° | 2.9
- 5: C2-C3-C4-O5 3°; C3-C4-C6-C7 101°; C4-C6-C7-C8 -61°; C6-C7-C8-C9 101° | 3.2

C/C=C/C(=O)COC:

- 1: C2-C3-C4-O5 4°; C3-C4-C6-O7 31°; C4-C6-O7-C8 72° | 0.0
- 2: C2-C3-C4-O5 0°; C3-C4-C6-O7 -1°; C4-C6-O7-C8 -180° | 0.0
- 3: C2-C3-C4-O5 -173°; C3-C4-C6-O7 49°; C4-C6-O7-C8 66° | 1.2
- 4: C2-C3-C4-O5 0°; C3-C4-C6-O7 -177°; C4-C6-O7-C8 -74° | 2.7
- 5: C2-C3-C4-O5 180°; C3-C4-C6-O7 -177°; C4-C6-O7-C8 -75° | 4.0